Bond dissociation enthalpy by substituent, computed (isolated molecules, 298.15 K, ±2 kJ/mol):

| substituent | molecule | product | bond dissociation enthalpy (kJ/mol) |
| --- | --- | --- | --- |
| trimethylsilyl | C#CCC(O)[Si](C)(C)C | C#C[CH]C(O)[Si](C)(C)C + [H] | 368 |
| silyl | C#CCC(O)[SiH3] | C#C[CH]C(O)[SiH3] + [H] | 371 |
| mercapto | C#CCC(O)S | C#C[CH]C(O)S + [H] | 376 |
| aminomethyl | C#CCC(O)CN | C#C[CH]C(O)CN + [H] | 377 |
| chloro | C#CCC(O)Cl | C#C[CH]C(O)Cl + [H] | 378 |
| acetamido | C#CCC(O)NC(C)=O | C#C[CH]C(O)NC(C)=O + [H] | 378 |
| methyl | C#CCC(C)O | C#C[CH]C(C)O + [H] | 381 |
| propargyl | C#CCC(O)CC#C | C#C[CH]C(O)CC#C + [H] | 381 |
| 4-chlorophenyl | C#CCC(O)c1ccc(Cl)cc1 | C#C[CH]C(O)c1ccc(Cl)cc1 + [H] | 381 |
| vinyl | C#CCC(O)C=C | C#C[CH]C(O)C=C + [H] | 381 |
| 2-furyl | C#CCC(O)c1ccco1 | C#C[CH]C(O)c1ccco1 + [H] | 382 |
| hydroxy | C#CCC(O)O | C#C[CH]C(O)O + [H] | 384 |

| substituent | molecule | product | bond dissociation enthalpy (kJ/mol) |
| --- | --- | --- | --- |
| 2-hydroxyethyl | COP(OC)OCCCO | C[O] + CO[P]OCCCO | 392 |
| 2-oxopropyl | COP(OC)OCCC(C)=O | C[O] + CO[P]OCCC(C)=O | 397 |
| allyl | C=CCCOP(OC)OC | C=CCCO[P]OC + C[O] | 397 |
| cyclopropyl | COP(OC)OCC1CC1 | C[O] + CO[P]OCC1CC1 | 397 |
| 4-chlorophenyl | COP(OC)OCc1ccc(Cl)cc1 | C[O] + CO[P]OCc1ccc(Cl)cc1 | 398 |
| dimethylamino | COP(OC)OCN(C)C | C[O] + CO[P]OCN(C)C | 398 |
| methyl | CCOP(OC)OC | CCO[P]OC + C[O] | 398 |
| isopropyl | COP(OC)OCC(C)C | C[O] + CO[P]OCC(C)C | 398 |
| cyclobutyl | COP(OC)OCC1CCC1 | C[O] + CO[P]OCC1CCC1 | 398 |
| ethyl | CCCOP(OC)OC | CCCO[P]OC + C[O] | 399 |
| 4-pyridyl | COP(OC)OCc1ccncc1 | C[O] + CO[P]OCc1ccncc1 | 399 |
| chloromethyl | COP(OC)OCCCl | C[O] + CO[P]OCCCl | 399 |
| methoxy | COCOP(OC)OC | COCO[P]OC + C[O] | 400 |
| isopropenyl | C=C(C)COP(OC)OC | C=C(C)CO[P]OC + C[O] | 400 |
| hydroxymethyl | COP(OC)OCCO | C[O] + CO[P]OCCO | 401 |
| carbamoyl | COP(OC)OCC(N)=O | C[O] + CO[P]OCC(N)=O | 401 |
| 4-(trifluoromethyl)phenyl | COP(OC)OCc1ccc(C(F)(F)F)cc1 | C[O] + CO[P]OCc1ccc(C(F)(F)F)cc1 | 401 |
| 2-furyl | COP(OC)OCc1ccco1 | C[O] + CO[P]OCc1ccco1 | 402 |
| methylsulfinyl | COP(OC)OCS(C)=O | C[O] + CO[P]OCS(C)=O | 404 |
| nitro | COP(OC)OC[N+](=O)[O-] | C[O] + CO[P]OC[N+](=O)[O-] | 405 |